Enthalpies of homolysis, computed (isolated molecules, 298.15 K, from a machine-learned potential, ±3 kJ/mol)

C[Si](C)(C)c1cc(N)c2ccccc2c1

bond: radicals formed; enthalpy of homolysis (kJ/mol)
- C-H: C[Si](C)(C)c1cc(N)c2ccc[c]c2c1 + [H]; 472.6
- C-H: C[Si](C)(C)c1cc(N)c2cc[c]cc2c1 + [H]; 471.6
- C-H: C[Si](C)(C)c1cc(N)c2c[c]ccc2c1 + [H]; 471.5
- C-H: C[Si](C)(C)c1[c]c2ccccc2c(N)c1 + [H]; 468.9
- C-H: C[Si](C)(C)c1[c]c(N)c2ccccc2c1 + [H]; 466.1
- C-H: C[Si](C)(C)c1cc(N)c2[c]cccc2c1 + [H]; 465.5
- C-N: C[Si](C)(C)c1c[c]c2ccccc2c1 + [NH2]; 433.0
- C-Si: C[Si](C)C + Nc1c[c]cc2ccccc12; 432.9
- C-H: [CH2][Si](C)(C)c1cc(N)c2ccccc2c1 + [H]; 424.6
- C-Si: [CH3] + C[Si](C)c1cc(N)c2ccccc2c1; 392.1
- N-H: C[Si](C)(C)c1cc([NH])c2ccccc2c1 + [H]; 363.6

C[Si](C)(C)c1cc(NN)ccc1[Si](C)(CF)CB(O)O

- B-O: C[Si](C)(C)c1cc(NN)ccc1[Si](C)(CF)C[B]O + [OH]; 612.3
- C-H: C[Si](C)(C)c1cc(NN)[c]cc1[Si](C)(CF)CB(O)O + [H]; 469.3
- O-H: C[Si](C)(C)c1cc(NN)ccc1[Si](C)(CF)CB([O])O + [H]; 465.9
- C-H: C[Si](C)(C)c1[c]c(NN)ccc1[Si](C)(CF)CB(O)O + [H]; 458.1
- C-H: C[Si](C)(C)c1cc(NN)c[c]c1[Si](C)(CF)CB(O)O + [H]; 457.3
- C-F: [CH2][Si](C)(CB(O)O)c1ccc(NN)cc1[Si](C)(C)C + [F]; 434.0
- C-B: [CH2][Si](C)(CF)c1ccc(NN)cc1[Si](C)(C)C + O[B]O; 433.3
- C-H: [CH2][Si](CF)(CB(O)O)c1ccc(NN)cc1[Si](C)(C)C + [H]; 426.0
- C-H: [CH2][Si](C)(C)c1cc(NN)ccc1[Si](C)(CF)CB(O)O + [H]; 423.5
- C-H: C[Si](C)(C)c1cc(NN)ccc1[Si](C)([CH]B(O)O)CF + [H]; 412.7
- C-Si: C[Si](C)(C)c1[c]ccc(NN)c1 + C[Si](CF)CB(O)O; 411.1
- C-Si: C[Si](C)C + C[Si](CF)(CB(O)O)c1[c]cc(NN)cc1; 403.5
- C-H: C[Si](C)(C)c1cc(NN)ccc1[Si](C)([CH]F)CB(O)O + [H]; 393.3
- C-Si: C[Si](C)(C)c1cc(NN)ccc1[Si](CF)CB(O)O + [CH3]; 388.2
- C-Si: [CH3] + C[Si](C)c1cc(NN)ccc1[Si](C)(CF)CB(O)O; 384.2
- C-Si: C[Si](CF)c1ccc(NN)cc1[Si](C)(C)C + [CH2]B(O)O; 354.1
- C-N: C[Si](C)(C)c1c[c]ccc1[Si](C)(CF)CB(O)O + [NH]N; 353.8
- C-Si: C[Si](CB(O)O)c1ccc(NN)cc1[Si](C)(C)C + [CH2]F; 346.7
- N-H: C[Si](C)(C)c1cc(N[NH])ccc1[Si](C)(CF)CB(O)O + [H]; 337.0
- N-H: C[Si](C)(C)c1cc([N]N)ccc1[Si](C)(CF)CB(O)O + [H]; 317.5
- N-N: C[Si](C)(C)c1cc([NH])ccc1[Si](C)(CF)CB(O)O + [NH2]; 228.9

C[Si](C)(C)c1cc(S)cc(OCc2ncccn2)n1

- C-H: C[Si](C)(C)c1cc(S)cc(OCc2nc[c]cn2)n1 + [H]; 479.8
- C-H: C[Si](C)(C)c1cc(S)[c]c(OCc2ncccn2)n1 + [H]; 478.9
- C-H: C[Si](C)(C)c1[c]c(S)cc(OCc2ncccn2)n1 + [H]; 476.9
- C-O: C[Si](C)(C)c1cc(S)c[c]n1 + [O]Cc1ncccn1; 446.1
- C-H: C[Si](C)(C)c1cc(S)cc(OCc2n[c]ccn2)n1 + [H]; 445.2
- C-H: [CH2][Si](C)(C)c1cc(S)cc(OCc2ncccn2)n1 + [H]; 423.9
- C-C: [CH2]Oc1cc(S)cc([Si](C)(C)C)n1 + [c]1ncccn1; 420.1
- C-Si: C[Si](C)C + Sc1c[c]nc(OCc2ncccn2)c1; 418.4
- C-Si: [CH3] + C[Si](C)c1cc(S)cc(OCc2ncccn2)n1; 383.8
- C-H: C[Si](C)(C)c1cc(S)cc(O[CH]c2ncccn2)n1 + [H]; 367.9
- C-S: C[Si](C)(C)c1c[c]cc(OCc2ncccn2)n1 + [SH]; 367.1
- S-H: C[Si](C)(C)c1cc([S])cc(OCc2ncccn2)n1 + [H]; 351.6
- C-O: C[Si](C)(C)c1cc(S)cc([O])n1 + [CH2]c1ncccn1; 277.1